Heats of reaction, computed (isolated molecules, 298.15 K, ±3 kJ/mol)

| reaction | heat of reaction (kJ/mol) | Gibbs energy of reaction (kJ/mol) |
| --- | --- | --- |
| CCOC(=O)NCSC + formamide, NC=O ⇌ CSCNC(=O)OCC(N)=O + methane, C | -28.2 | -15.0 |
| CSCN + NC(=O)COC(=O)O ⇌ CSCNC(=O)OCC(N)=O + water, O | -35.9 | -24.7 |
| C#Cc1cc2[nH]c(OC)nc2cc1[N+](=O)[O-] + water, O ⇌ C#Cc1ccc2nc(OC)[nH]c2c1 + nitric acid, O[N+](=O)[O-] | 108.8 | 102.8 |
| acetylene, C#C + COc1nc2ccc(C)cc2[nH]1 ⇌ C#Cc1ccc2nc(OC)[nH]c2c1 + methane, C | -37.3 | -34.3 |
| ethane, CC + CN(C)CC(C)(C)NC=O ⇌ CC(=O)NC(C)(C)CN(C)C + methane, C | -35.7 | -34.9 |
| acetic acid, CC(=O)O + CN(C)CC(C)(C)N ⇌ CC(=O)NC(C)(C)CN(C)C + water, O | -17.9 | -11.1 |
| O=CC1CC(=O)OC1=O + hydrogen, [H][H] ⇌ O=CC1CC(O)OC1=O | -44.7 | -4.2 |
| O=C1OC(O)CC1C(O)O ⇌ O=CC1CC(O)OC1=O + water, O | 39.8 | -6.9 |
| O=[N+]([O-])c1ccc(COCCCl)cc1 ⇌ C=COCc1ccc([N+](=O)[O-])cc1 + hydrogen chloride, Cl | 45.2 | 0.8 |
| C=COCc1ccc(N)cc1 + 2 water, O ⇌ C=COCc1ccc([N+](=O)[O-])cc1 + 3 hydrogen, [H][H] | 458.0 | 446.6 |